**Enthalpies of homolysis, calculated (gas phase, 298.15 K, some bonds left out, from a machine-learned potential, ±1.9 kJ/mol)**

CN(CCCO)N=O:

bond: radicals formed, enthalpy of homolysis (kJ/mol)
- C-N: [CH3] (methyl radical) + O=N[N]CCCO, 299.1
- C-N: C[N]N=O + [CH2]CCO, 304.0
- C-C: [CH2]N(C)N=O + [CH2]CO, 344.2
- C-C: [CH2]CN(C)N=O + [CH2]O, 376.7
- C-O: [CH2]CCN(C)N=O + [OH] (hydroxyl radical), 405.4
- N-N: C[N]CCCO + [N]=O, 194.4
- C-H: [CH2]N(CCCO)N=O + [H] (hydrogen atom), 389.4
- C-H: CN([CH]CCO)N=O + [H] (hydrogen atom), 381.5
- C-H: CN(C[CH]CO)N=O + [H] (hydrogen atom), 422.5
- C-H: CN(CC[CH]O)N=O + [H] (hydrogen atom), 399.9
- O-H: CN(CCC[O])N=O + [H] (hydrogen atom), 455.9

CN(CCF)N=O:

- C-N: [CH3] (methyl radical) + O=N[N]CCF, 290.1
- C-N: C[N]N=O + [CH2]CF, 292.1
- C-C: [CH2]N(C)N=O + [CH2]F, 339.3
- C-F: [CH2]CN(C)N=O + [F] (fluorine atom), 473.0
- N-N: C[N]CCF + [N]=O, 192.7
- C-H: [CH2]N(CCF)N=O + [H] (hydrogen atom), 378.3
- C-H: CN([CH]CF)N=O + [H] (hydrogen atom), 386.5
- C-H: CN(C[CH]F)N=O + [H] (hydrogen atom), 419.7

CN(CCO)N=O:

- C-N: [CH3] (methyl radical) + O=N[N]CCO, 286.9
- C-N: C[N]N=O + [CH2]CO, 292.4
- C-C: [CH2]N(C)N=O + [CH2]O, 319.7
- C-O: [CH2]CN(C)N=O + [OH] (hydroxyl radical), 397.0
- N-N: C[N]CCO + [N]=O, 185.0
- C-H: [CH2]N(CCO)N=O + [H] (hydrogen atom), 375.8
- C-H: CN([CH]CO)N=O + [H] (hydrogen atom), 374.5
- C-H: CN(C[CH]O)N=O + [H] (hydrogen atom), 386.2
- O-H: CN(CC[O])N=O + [H] (hydrogen atom), 438.9

CN(CCc1ccccc1)N=O:

- C-N: [CH3] (methyl radical) + O=N[N]CCc1ccccc1, 288.9
- C-N: C[N]N=O + [CH2]Cc1ccccc1, 294.9
- C-C: [CH2]N(C)N=O + [CH2]c1ccccc1 (benzyl radical), 283.0
- C-C: [CH2]CN(C)N=O + [c]1ccccc1 (phenyl radical), 434.3
- N-N: C[N]CCc1ccccc1 + [N]=O, 194.0
- C-H: [CH2]N(CCc1ccccc1)N=O + [H] (hydrogen atom), 374.6
- C-H: CN([CH]Cc1ccccc1)N=O + [H] (hydrogen atom), 374.8
- C-H: CN(C[CH]c1ccccc1)N=O + [H] (hydrogen atom), 370.9
- C-H: CN(CCc1[c]cccc1)N=O + [H] (hydrogen atom), 472.4
- C-H: CN(CCc1c[c]ccc1)N=O + [H] (hydrogen atom), 471.6
- C-H: CN(CCc1cc[c]cc1)N=O + [H] (hydrogen atom), 472.7

CN(CN)N=O:

- C-N: [CH3] (methyl radical) + NC[N]N=O, 287.5
- C-N: C[N]N=O + [CH2]N, 272.2
- C-N: [CH2]N(C)N=O + [NH2] (amino radical), 326.4
- N-N: C[N]CN + [N]=O, 191.1
- C-H: [CH2]N(CN)N=O + [H] (hydrogen atom), 376.9
- N-H: CN(C[NH])N=O + [H] (hydrogen atom), 426.8

CN(CP(C)C)N=O:

- C-N: [CH3] (methyl radical) + CP(C)C[N]N=O, 284.7
- C-N: C[N]N=O + [CH2]P(C)C, 265.7
- C-P: [CH2]N(C)N=O + C[P]C, 258.2
- C-P: C[P]CN(C)N=O + [CH3] (methyl radical), 313.7
- N-N: C[N]CP(C)C + [N]=O, 187.0
- C-H: [CH2]N(CP(C)C)N=O + [H] (hydrogen atom), 375.1
- C-H: CN([CH]P(C)C)N=O + [H] (hydrogen atom), 364.3
- C-H: [CH2]P(C)CN(C)N=O + [H] (hydrogen atom), 408.5

CN(CS(C)(=O)=O)N=O:

- C-N: [CH3] (methyl radical) + CS(=O)(=O)C[N]N=O, 299.6
- C-N: C[N]N=O + [CH2]S(C)(=O)=O, 297.0
- C-S: [CH2]N(C)N=O + C[S](=O)=O, 251.3
- C-S: CN(C[S](=O)=O)N=O + [CH3] (methyl radical), 302.6
- N-N: C[N]CS(C)(=O)=O + [N]=O, 189.1
- C-H: [CH2]N(CS(C)(=O)=O)N=O + [H] (hydrogen atom), 384.9
- C-H: CN([CH]S(C)(=O)=O)N=O + [H] (hydrogen atom), 393.3
- C-H: [CH2]S(=O)(=O)CN(C)N=O + [H] (hydrogen atom), 438.0

CN(CS(C)=O)N=O:

- C-N: [CH3] (methyl radical) + CS(=O)C[N]N=O, 300.0
- C-N: C[N]N=O + [CH2]S(C)=O, 289.0
- C-S: [CH2]N(C)N=O + C[S]=O, 181.0
- C-S: CN(C[S]=O)N=O + [CH3] (methyl radical), 236.2
- N-N: C[N]CS(C)=O + [N]=O, 184.2
- C-H: [CH2]N(CS(C)=O)N=O + [H] (hydrogen atom), 387.4
- C-H: CN([CH]S(C)=O)N=O + [H] (hydrogen atom), 386.9
- C-H: [CH2]S(=O)CN(C)N=O + [H] (hydrogen atom), 426.4